Reaction enthalpies from bond strengths (computed, gas phase, 298.15 K, bond dissociation enthalpies in kJ/mol, from a machine-learned potential, ±2 kJ/mol)

CC(=O)CSCOC(C)=O + chloromethane (CCl) -> COCSCC(C)=O + acetyl chloride (CC(=O)Cl); broken O-C in CC(=O)CSCOC(C)=O 411.6, C-Cl in chloromethane (CCl) 349.7; formed O-C in COCSCC(C)=O 348.6, C-Cl in acetyl chloride (CC(=O)Cl) 352.4; ΔH 761.3 - 701.0 = 60.3 kJ/mol